Reaction thermochemistry (calculated, gas phase, 298.15 K, from a machine-learned potential, ±0.8 kcal/mol):

reaction	type	reaction enthalpy (kcal/mol)	ΔG (kcal/mol)
NCCNc1cccc(F)c1 + nitric acid (O[N+](=O)[O-]) ⇌ NCCNc1cccc(F)c1[N+](=O)[O-] + water (O)	nitration of the aromatic ring with nitric acid	-24.5	-22.9